Conformers, computed (gas phase, atoms numbered as in the SMILES, hydrogens last, ±0.1 kcal/mol)

**COc1nnc(/N=C/[C@@H]2CC[C@H]3OCC[C@@H]3C2)[nH]1**

conformer: shape | energy above the lowest (kcal/mol)
- 1: C1-O2-C3-N4 0°; N5-C6-N7-C8 15°; N7-C8-C9-C10 123°; C8 on C9 equatorial; O13 on C12 equatorial; C15 on C16 equatorial | 0.00
- 2: C1-O2-C3-N4 1°; N5-C6-N7-C8 -13°; N7-C8-C9-C10 122°; C8 on C9 equatorial; O13 on C12 equatorial; C15 on C16 equatorial | 0.00
- 3: C1-O2-C3-N4 -1°; N5-C6-N7-C8 17°; N7-C8-C9-C10 -118°; C8 on C9 equatorial; O13 on C12 equatorial; C15 on C16 equatorial | 0.02
- 4: C1-O2-C3-N4 0°; N5-C6-N7-C8 -13°; N7-C8-C9-C10 -119°; C8 on C9 equatorial; O13 on C12 equatorial; C15 on C16 equatorial | 0.05
- 5: C1-O2-C3-N4 0°; N5-C6-N7-C8 -18°; N7-C8-C9-C10 3°; C8 on C9 equatorial; O13 on C12 equatorial; C15 on C16 equatorial | 0.07

**COc1nnc(/N=C\[C@@H]2CC[C@@H]3OCC[C@@H]3C2)[nH]1**

- 1: C1-O2-C3-N4 -1°; N5-C6-N7-C8 -20°; N7-C8-C9-C10 -150°; C8 on C9 equatorial; O13 on C12 axial; C15 on C16 equatorial | 0.00
- 2: C1-O2-C3-N4 0°; N5-C6-N7-C8 -14°; N7-C8-C9-C10 -153°; C8 on C9 equatorial; O13 on C12 axial; C15 on C16 equatorial | 0.03
- 3: C1-O2-C3-N4 0°; N5-C6-N7-C8 15°; N7-C8-C9-C10 -89°; C8 on C9 equatorial; O13 on C12 axial; C15 on C16 equatorial | 0.32
- 4: C1-O2-C3-N4 -1°; N5-C6-N7-C8 -22°; N7-C8-C9-C10 -148° | 3.75
- 5: C1-O2-C3-N4 -1°; N5-C6-N7-C8 55°; N7-C8-C9-C10 43°; C8 on C9 equatorial; O13 on C12 axial; C15 on C16 equatorial | 4.62

**COc1nnc(/N=C\[C@@H]2CC[C@@H]3OCC[C@H]3C2)[nH]1**

- 1: C1-O2-C3-N4 0°; N5-C6-N7-C8 -14°; N7-C8-C9-C10 -151°; C8 on C9 axial; O13 on C12 equatorial; C15 on C16 equatorial | 0.00
- 2: C1-O2-C3-N4 -1°; N5-C6-N7-C8 -8°; N7-C8-C9-C10 -155°; C8 on C9 axial; O13 on C12 equatorial; C15 on C16 equatorial | 0.02
- 3: C1-O2-C3-N4 0°; N5-C6-N7-C8 13°; N7-C8-C9-C10 -84°; C8 on C9 axial; O13 on C12 equatorial; C15 on C16 equatorial | 0.37